Conformers (computed, gas phase, atoms numbered as in the SMILES, hydrogens last, from a machine-learned potential, ±0.1 kcal/mol)

COc1ccc(C/C=C\c2cccs2)cc1:

conformer	shape	relative energy (kcal/mol)
1	C1-O2-C3-C4 2°; C5-C6-C7-C8 28°; C6-C7-C8-C9 -99°; C8-C9-C10-C11 29°	0.00
2	C1-O2-C3-C4 -1°; C5-C6-C7-C8 -118°; C6-C7-C8-C9 -139°; C8-C9-C10-C11 -33°	0.62
3	C1-O2-C3-C4 -180°; C5-C6-C7-C8 -111°; C6-C7-C8-C9 -139°; C8-C9-C10-C11 -33°	0.72
4	C1-O2-C3-C4 0°; C5-C6-C7-C8 -102°; C6-C7-C8-C9 -134°; C8-C9-C10-C11 -35°	0.73
5	C1-O2-C3-C4 0°; C5-C6-C7-C8 66°; C6-C7-C8-C9 -129°; C8-C9-C10-C11 -39°	0.77

CS[C@H]1CN(S(C)(=O)=O)CCO1:

conformer	shape	relative energy (kcal/mol)
1	C1-S2-C3-C4 175°; C4-N5-S6-C7 70°; S2 on C3 equatorial; S6 on N5 equatorial	0.00
2	C1-S2-C3-C4 168°; C4-N5-S6-C7 86°; S2 on C3 axial; S6 on N5 equatorial	0.20
3	C1-S2-C3-C4 -68°; C4-N5-S6-C7 70°; S2 on C3 equatorial; S6 on N5 equatorial	0.77
4	C1-S2-C3-C4 174°; C4-N5-S6-C7 126°; S2 on C3 equatorial; S6 on N5 axial	1.39
5	C1-S2-C3-C4 80°; C4-N5-S6-C7 70°; S2 on C3 equatorial; S6 on N5 equatorial	1.86

NCC/C=N/CC=O:

conformer	shape	relative energy (kcal/mol)
1	H9-N1-C2-C3 170°; N1-C2-C3-C4 68°; C2-C3-C4-N5 0°; C4-N5-C6-C7 -127°; N5-C6-C7-O8 151°	0.00
2	H9-N1-C2-C3 -59°; N1-C2-C3-C4 63°; C2-C3-C4-N5 -103°; C4-N5-C6-C7 -88°; N5-C6-C7-O8 17°	0.59
3	H9-N1-C2-C3 173°; N1-C2-C3-C4 -63°; C2-C3-C4-N5 -119°; C4-N5-C6-C7 128°; N5-C6-C7-O8 -150°	1.41
4	H9-N1-C2-C3 -72°; N1-C2-C3-C4 -64°; C2-C3-C4-N5 -121°; C4-N5-C6-C7 -128°; N5-C6-C7-O8 152°	1.41
5	H9-N1-C2-C3 -167°; N1-C2-C3-C4 -56°; C2-C3-C4-N5 -89°; C4-N5-C6-C7 -74°; N5-C6-C7-O8 19°	1.46

NCC/C=N\CC=O:

conformer	shape	relative energy (kcal/mol)
1	H9-N1-C2-C3 -69°; N1-C2-C3-C4 64°; C2-C3-C4-N5 -106°; C4-N5-C6-C7 -74°; N5-C6-C7-O8 16°	0.00
2	H9-N1-C2-C3 -170°; N1-C2-C3-C4 -62°; C2-C3-C4-N5 106°; C4-N5-C6-C7 176°; N5-C6-C7-O8 -158°	0.29
3	H9-N1-C2-C3 68°; N1-C2-C3-C4 176°; C2-C3-C4-N5 125°; C4-N5-C6-C7 -73°; N5-C6-C7-O8 17°	0.86
4	H9-N1-C2-C3 55°; N1-C2-C3-C4 64°; C2-C3-C4-N5 -121°; C4-N5-C6-C7 90°; N5-C6-C7-O8 -123°	1.07

CC(=O)O/C=C/[C@H]1C[C@H]1F:

conformer	shape	relative energy (kcal/mol)
1	C1-C2-O4-C5 179°; C2-O4-C5-C6 178°; C5-C6-C7-C8 141°	0.00
2	C1-C2-O4-C5 179°; C2-O4-C5-C6 176°; C5-C6-C7-C8 28°	1.12
3	C1-C2-O4-C5 -179°; C2-O4-C5-C6 48°; C5-C6-C7-C8 143°	3.47

CC(=O)O/C=C/[C@H]1C[C@@H]1F:

conformer	shape	relative energy (kcal/mol)
1	C1-C2-O4-C5 179°; C2-O4-C5-C6 178°; C5-C6-C7-C8 20°	0.00
2	C1-C2-O4-C5 178°; C2-O4-C5-C6 -28°; C5-C6-C7-C8 -106°	4.23
3	C1-C2-O4-C5 -2°; C2-O4-C5-C6 154°; C5-C6-C7-C8 147°	6.68
4	C1-C2-O4-C5 3°; C2-O4-C5-C6 -154°; C5-C6-C7-C8 -104°	7.54
5	C1-C2-O4-C5 3°; C2-O4-C5-C6 -161°; C5-C6-C7-C8 -105°	7.55